# Computed geometry (isolated molecules, Å, at the energy minimum)

## NCc1ccc(SCc2cc[nH]c2)nc1, C11H13N3S

28
NCc1ccc(SCc2cc[nH]c2)nc1 C11H13N3S
N 3.6567 0.5518 4.0512
C 3.6586 1.1336 2.7087
C 2.3356 0.9013 2.0369
C 1.1284 1.2025 2.6788
C -0.0614 0.9761 2.0232
C -0.0220 0.4449 0.7232
S -1.5578 0.1626 -0.0841
C -1.0007 -0.4800 -1.6889
C -2.2015 -0.8370 -2.4943
C -3.0646 -1.9534 -2.2974
C -4.0489 -1.8863 -3.2501
N -3.8185 -0.7732 -4.0127
C -2.7001 -0.1275 -3.5605
N 1.1108 0.1505 0.0968
C 2.2567 0.3769 0.7590
H 4.5330 0.7427 4.5183
H 3.5647 -0.4541 3.9910
H 4.4518 0.7489 2.0584
H 3.8291 2.2060 2.8205
H 1.1422 1.5972 3.6854
H -1.0120 1.1965 2.4887
H -0.3606 -1.3384 -1.5015
H -0.4027 0.2861 -2.1764
H -2.9696 -2.7093 -1.5370
H -4.8859 -2.5315 -3.4462
H -4.3779 -0.4810 -4.7901
H -2.3466 0.7763 -4.0240
H 3.1630 0.1179 0.2229

Rotational constants (GHz): 2.423, 0.184, 0.179

## NC(=O)c1[nH]c2ccc(O)c(OB(O)O)c2c1N, C9H10BN3O5

28
NC(=O)c1[nH]c2ccc(O)c(OB(O)O)c2c1N C9H10BN3O5
N -2.1179 3.2653 1.0806
C -1.8615 2.9704 -0.2096
O -2.1735 3.6746 -1.1592
C -1.1491 1.6949 -0.4350
N -0.8938 1.3346 -1.7281
C -0.2772 0.1138 -1.7516
C 0.1414 -0.6699 -2.8307
C 0.7215 -1.8910 -2.5540
C 0.9004 -2.3290 -1.2298
O 1.4805 -3.5435 -1.0241
C 0.5015 -1.5427 -0.1667
O 0.6892 -2.0355 1.1096
B 1.5503 -1.3884 1.9686
O 1.5979 -1.8797 3.2323
O 2.3125 -0.3139 1.6164
C -0.1172 -0.3054 -0.4111
C -0.6841 0.7177 0.4188
N -0.8019 0.7739 1.8389
H -2.6655 4.0815 1.2795
H -1.8931 2.5840 1.7914
H -1.1714 1.9107 -2.5040
H 0.0098 -0.3380 -3.8502
H 1.0541 -2.5409 -3.3499
H 1.4432 -3.7244 -0.0788
H 2.2420 -1.4173 3.7697
H 2.2063 -0.0571 0.6966
H 0.0950 0.9601 2.2715
H -1.1395 -0.1051 2.2089

Rotational constants (GHz): 0.644, 0.328, 0.230

## OC[C@H](COC(F)(F)F)c1ccc(F)cc1, C10H10F4O2

26
OC[C@H](COC(F)(F)F)c1ccc(F)cc1 C10H10F4O2
O 2.3568 -0.9644 0.1447
C 1.7994 -0.2980 -0.9797
C 0.4587 0.3801 -0.6781
C 0.5321 1.2055 0.5921
O 1.6627 2.0958 0.4605
C 1.8713 2.9068 1.5028
F 2.9040 3.6833 1.2277
F 0.8183 3.6850 1.7699
F 2.1443 2.2325 2.6279
C -0.7090 -0.5727 -0.5678
C -0.6306 -1.7429 0.1920
C -1.7228 -2.5964 0.2981
C -2.8938 -2.2633 -0.3575
F -3.9515 -3.0845 -0.2552
C -3.0115 -1.1147 -1.1162
C -1.9082 -0.2738 -1.2134
H 2.8715 -0.3253 0.6412
H 2.4981 0.4459 -1.3622
H 1.6503 -1.0534 -1.7492
H 0.2586 1.0620 -1.5089
H 0.6816 0.5628 1.4589
H -0.3748 1.7923 0.7262
H 0.2939 -1.9925 0.6923
H -1.6739 -3.5060 0.8780
H -3.9419 -0.8924 -1.6168
H -1.9837 0.6282 -1.8070

Rotational constants (GHz): 1.130, 0.219, 0.206

## CC(=O)Oc1cccc(C(F)(F)F)n1, C8H6F3NO2

20
CC(=O)Oc1cccc(C(F)(F)F)n1 C8H6F3NO2
C -0.5683 0.4193 -3.8053
C -0.9019 0.4571 -2.3482
O -1.9916 0.5753 -1.8669
O 0.2423 0.3283 -1.6075
C 0.1262 0.3132 -0.2325
C -0.4718 1.3716 0.4500
C -0.4886 1.3092 1.8297
C 0.0867 0.2134 2.4718
C 0.6520 -0.7657 1.6781
C 1.3009 -1.9908 2.2764
F 2.5893 -2.0707 1.9437
F 1.2314 -1.9716 3.6125
F 0.7072 -3.1086 1.8602
N 0.6758 -0.7304 0.3429
H -1.4810 0.4988 -4.3838
H -0.0514 -0.5095 -4.0350
H 0.1044 1.2400 -4.0457
H -0.9104 2.1942 -0.0909
H -0.9446 2.1017 2.4042
H 0.0935 0.1252 3.5461

Rotational constants (GHz): 1.459, 0.373, 0.327

## CC/C(=N\O)c1c(OCCP(C)C)ccc(OC)c1F, C14H21FNO3P

41
CC/C(=N\O)c1c(OCCP(C)C)ccc(OC)c1F C14H21FNO3P
C -0.5628 -3.3774 1.0583
C 0.2502 -2.0973 1.2568
C -0.6002 -1.0270 1.8736
N -0.7576 -0.8283 3.1275
O -0.0036 -1.7414 3.8874
C -1.4043 -0.1435 0.9933
C -0.7732 0.7888 0.1489
O 0.5831 0.8203 0.2481
C 1.2813 1.7064 -0.6093
C 2.7601 1.4648 -0.3899
P 3.3217 -0.1941 -0.9842
C 5.0896 -0.0491 -0.5088
C 3.4809 0.1864 -2.7766
C -1.5239 1.5965 -0.6863
C -2.9200 1.4842 -0.7010
C -3.5661 0.5707 0.1128
O -4.9062 0.3683 0.1787
C -5.6990 1.1718 -0.6715
C -2.7799 -0.2316 0.9514
F -3.4074 -1.1276 1.7152
H 0.0488 -4.1456 0.5877
H -0.9200 -3.7560 2.0140
H -1.4279 -3.1949 0.4208
H 0.6293 -1.7337 0.3033
H 1.1038 -2.2904 1.9027
H -0.2056 -1.4613 4.7824
H 0.9989 1.5175 -1.6504
H 1.0142 2.7393 -0.3680
H 3.3343 2.2489 -0.8918
H 2.9681 1.5309 0.6798
H 5.6502 -0.8710 -0.9527
H 5.1834 -0.1262 0.5737
H 5.5271 0.8953 -0.8385
H 4.0687 1.0898 -2.9516
H 2.4946 0.3110 -3.2229
H 3.9634 -0.6522 -3.2779
H -1.0537 2.3253 -1.3273
H -3.4858 2.1244 -1.3592
H -5.4530 0.9974 -1.7207
H -6.7264 0.8788 -0.4862
H -5.5750 2.2317 -0.4415

Rotational constants (GHz): 0.432, 0.176, 0.140